Computed reaction thermochemistry (gas phase, 298.15 K, machine-learned potential, ±0.5 kcal/mol)

reaction,type,reaction enthalpy (kcal/mol),ΔG (kcal/mol),log10 K
CCCB(O)O ⇌ OB(O)C1CC1 + [H][H],reverse of the opening of the three-membered ring with hydrogen,33.6,25.7,-18.8
OB(O)C1(Cl)CC1 + Cl ⇌ OB(O)C1CC1 + ClCl,reverse of the chlorination of a saturated carbon,31.1,30.3,-22.2
CC(CCCl)B(O)O ⇌ OB(O)C1CC1CCl + [H][H],reverse of the opening of the three-membered ring with hydrogen,30.5,22.4,-16.4
CC1CC1B(O)O + CCl ⇌ OB(O)C1CC1CCl + C,reverse of the exchange of groups with methane,-5.0,-3.7,2.7
CC(C)CO ⇌ OCC1CC1 + [H][H],reverse of the opening of the three-membered ring with hydrogen,37.3,29.5,-21.7
OC(Cl)C1CC1 + Cl ⇌ OCC1CC1 + ClCl,reverse of the chlorination of a saturated carbon,33.9,33.2,-24.4
OCC1CC1(S)Cl + Cl ⇌ OCC1CC1S + ClCl,reverse of the chlorination of a saturated carbon,28.2,27.2,-20.0
OC(Cl)C1CC1S + Cl ⇌ OCC1CC1S + ClCl,reverse of the chlorination of a saturated carbon,35.0,33.3,-24.4
C=CC1CC1C(F)F + O ⇌ OCCC1CC1C(F)F,reverse of the loss of water,-10.2,1.4,-1.0
CC(CCCO)C(F)F ⇌ OCCC1CC1C(F)F + [H][H],reverse of the opening of the three-membered ring with hydrogen,34.1,26.5,-19.4
CC(C)c1ccco1 ⇌ c1coc(C2CC2)c1 + [H][H],reverse of the opening of the three-membered ring with hydrogen,37.5,29.6,-21.7
O=[N+]([O-])c1coc(C2CC2)c1 + O ⇌ c1coc(C2CC2)c1 + O[N+](=O)[O-],reverse of the nitration of the aromatic ring with nitric acid,28.5,27.0,-19.8
O=[N+]([O-])c1ccsc1C1CC1 + O ⇌ c1csc(C2CC2)c1 + O[N+](=O)[O-],reverse of the nitration of the aromatic ring with nitric acid,29.3,27.7,-20.3
Clc1ccc(C2CC2)s1 + Cl ⇌ c1csc(C2CC2)c1 + ClCl,reverse of the chlorination of the aromatic ring,25.6,25.2,-18.5
C#C + CC1CCC(F)CC1 ⇌ C#CC1CCC(F)CC1 + C,reverse of the exchange of groups with methane,-6.8,-6.7,4.9
C=CC1CCC(F)CC1 ⇌ C#CC1CCC(F)CC1 + [H][H],reverse of the hydrogenation of the C#C bond to C=C,39.9,31.3,-22.9